Calculated electron affinities of radicals (isolated molecules, 298.15 K, ±2 kJ/mol)

radical	anion	electron affinity (kJ/mol)
[O]C(=O)CC(=O)OC1CCC1	O=C([O-])CC(=O)OC1CCC1	370
O=C(O)[CH]C(=O)OC1CCC1	O=C(O)[CH-]C(=O)OC1CCC1	299
[O]C(=O)CC(=O)OC1CO1	O=C([O-])CC(=O)OC1CO1	386
O=C(O)[CH]C(=O)OC1CO1	O=C(O)[CH-]C(=O)OC1CO1	325
[O]C(=O)CC(=O)OCc1ccccc1	O=C([O-])CC(=O)OCc1ccccc1	384
O=C(O)[CH]C(=O)OCc1ccccc1	O=C(O)[CH-]C(=O)OCc1ccccc1	308
[O]C(=O)CC(=O)OF	O=C([O-])CC(=O)OF	405
O=C(O)[CH]C(=O)OF	O=C(O)[CH-]C(=O)OF	362
[O]C(=O)CC(=O)OOC(F)(F)F	O=C([O-])CC(=O)OOC(F)(F)F	407
O=C(O)[CH]C(=O)OOC(F)(F)F	O=C(O)[CH-]C(=O)OOC(F)(F)F	363
[O]C(=O)CC(=O)OOc1ccccc1	O=C([O-])CC(=O)OOc1ccccc1	412
O=C(O)[CH]C(=O)OOc1ccccc1	O=C(O)[CH-]C(=O)OOc1ccccc1	308
[O]C(=O)CC(=O)OS	O=C([O-])CC(=O)OS	389
O=C(O)[CH]C(=O)OS	O=C(O)[CH-]C(=O)OS	332
O=C(O)CC(=O)O[S]	O=C(O)CC(=O)O[S-]	313
[O]C(=O)CC(=O)Oc1ccc(C(F)(F)F)cc1	O=C([O-])CC(=O)Oc1ccc(C(F)(F)F)cc1	410
O=C(O)[CH]C(=O)Oc1ccc(C(F)(F)F)cc1	O=C(O)[CH-]C(=O)Oc1ccc(C(F)(F)F)cc1	351
[O]C(=O)CC(=O)Oc1ccc(F)cc1	O=C([O-])CC(=O)Oc1ccc(F)cc1	398
O=C(O)[CH]C(=O)Oc1ccc(F)cc1	O=C(O)[CH-]C(=O)Oc1ccc(F)cc1	334
[O]C(=O)CC(=O)Oc1ccc([N+](=O)[O-])cc1	O=C([O-])CC(=O)Oc1ccc([N+](=O)[O-])cc1	421
O=C(O)[CH]C(=O)Oc1ccc([N+](=O)[O-])cc1	O=C(O)[CH-]C(=O)Oc1ccc([N+](=O)[O-])cc1	367
[O]C(=O)CC(=O)Oc1ccco1	O=C([O-])CC(=O)Oc1ccco1	387
O=C(O)[CH]C(=O)Oc1ccco1	O=C(O)[CH-]C(=O)Oc1ccco1	336
[O]C(=O)CC(=O)Oc1cccs1	O=C([O-])CC(=O)Oc1cccs1	394
O=C(O)[CH]C(=O)Oc1cccs1	O=C(O)[CH-]C(=O)Oc1cccs1	335